Effects of one substituent, computed (gas phase, 298.15 K, ±2 kJ/mol)

Bond dissociation enthalpy

| substituent | molecule | product | bond dissociation enthalpy (kJ/mol) |
| --- | --- | --- | --- |
| dimethylamino | COP(=O)(OC)C(C)CCN(C)C | COP(=O)(OC)[C](C)CCN(C)C + [H] | 390.0 |
| methyl | CCCC(C)P(=O)(OC)OC | CCC[C](C)P(=O)(OC)OC + [H] | 393.4 |
| bromo | COP(=O)(OC)C(C)CCBr | COP(=O)(OC)[C](C)CCBr + [H] | 394.9 |
| cyano | COP(=O)(OC)C(C)CCC#N | COP(=O)(OC)[C](C)CCC#N + [H] | 395.0 |
| aminomethyl | COP(=O)(OC)C(C)CCCN | COP(=O)(OC)[C](C)CCCN + [H] | 395.3 |
| H | CCC(C)P(=O)(OC)OC | CC[C](C)P(=O)(OC)OC + [H] | 395.4 |
| fluoro | COP(=O)(OC)C(C)CCF | COP(=O)(OC)[C](C)CCF + [H] | 396.8 |
| carbamoyl | COP(=O)(OC)C(C)CCC(N)=O | COP(=O)(OC)[C](C)CCC(N)=O + [H] | 401.0 |

Deprotonation enthalpy

| substituent | molecule | product | deprotonation enthalpy (kJ/mol) |
| --- | --- | --- | --- |
| carboxy | O=C1CC(C(=O)O)C(=O)N1 | O=C1CC(C(=O)O)C(=O)[N-]1 | 1360.4 |
| carboxymethyl | O=C(O)CC1CC(=O)NC1=O | O=C(O)CC1CC(=O)[N-]C1=O | 1367.1 |
| cyano | N#CC1CC(=O)NC1=O | N#CC1CC(=O)[N-]C1=O | 1373.2 |
| trifluoromethyl | O=C1CC(C(F)(F)F)C(=O)N1 | O=C1CC(C(F)(F)F)C(=O)[N-]1 | 1392.6 |
| acetamido | CC(=O)NC1CC(=O)NC1=O | CC(=O)NC1CC(=O)[N-]C1=O | 1399.7 |
| 4-pyridyl | O=C1CC(c2ccncc2)C(=O)N1 | O=C1CC(c2ccncc2)C(=O)[N-]1 | 1400.0 |
| phenoxy | O=C1CC(Oc2ccccc2)C(=O)N1 | O=C1CC(Oc2ccccc2)C(=O)[N-]1 | 1402.7 |
| fluoro | O=C1CC(F)C(=O)N1 | O=C1CC(F)C(=O)[N-]1 | 1403.8 |
| hydroxy | O=C1CC(O)C(=O)N1 | O=C1CC(O)C(=O)[N-]1 | 1406.3 |
| acetoxy | CC(=O)OC1CC(=O)NC1=O | CC(=O)OC1CC(=O)[N-]C1=O | 1409.0 |
| ethynyl | C#CC1CC(=O)NC1=O | C#CC1CC(=O)[N-]C1=O | 1410.8 |
| fluoromethyl | O=C1CC(CF)C(=O)N1 | O=C1CC(CF)C(=O)[N-]1 | 1412.6 |
| methylthio | CSC1CC(=O)NC1=O | CSC1CC(=O)[N-]C1=O | 1416.2 |
| phenyl | O=C1CC(c2ccccc2)C(=O)N1 | O=C1CC(c2ccccc2)C(=O)[N-]1 | 1419.2 |
| 2-oxopropyl | CC(=O)CC1CC(=O)NC1=O | CC(=O)CC1CC(=O)[N-]C1=O | 1419.9 |
| 4-methylphenyl | Cc1ccc(C2CC(=O)NC2=O)cc1 | Cc1ccc(C2CC(=O)[N-]C2=O)cc1 | 1422.0 |
| vinyl | C=CC1CC(=O)NC1=O | C=CC1CC(=O)[N-]C1=O | 1423.9 |
| 4-aminophenyl | Nc1ccc(C2CC(=O)NC2=O)cc1 | Nc1ccc(C2CC(=O)[N-]C2=O)cc1 | 1426.9 |
| allyl | C=CCC1CC(=O)NC1=O | C=CCC1CC(=O)[N-]C1=O | 1429.1 |
| ethyl | CCC1CC(=O)NC1=O | CCC1CC(=O)[N-]C1=O | 1434.1 |

| substituent | molecule | product | deprotonation enthalpy (kJ/mol) |
| --- | --- | --- | --- |
| nitro | O=CCCC[N+](=O)[O-] | O=CCC[CH-][N+](=O)[O-] | 1462.8 |
| formyl | O=CCCCC=O | O=C[CH-]CCC=O | 1492.9 |
| acetyl | CC(=O)CCCC=O | CC(=O)[CH-]CCC=O | 1501.8 |
| carboxy | O=CCCCC(=O)O | O=CCC[CH-]C(=O)O | 1513.1 |
| methylsulfonyl | CS(=O)(=O)CCCC=O | CS(=O)(=O)[CH-]CCC=O | 1524.6 |
| methoxycarbonyl | COC(=O)CCCC=O | COC(=O)[CH-]CCC=O | 1525.6 |
| carbamoyl | NC(=O)CCCC=O | NC(=O)[CH-]CCC=O | 1535.7 |
| cyano | N#CCCCC=O | N#C[CH-]CCC=O | 1544.1 |
| methylsulfinyl | CS(=O)CCCC=O | CS(=O)[CH-]CCC=O | 1559.7 |